# Bond lengths and angles of N[C@@H](C(=O)NCS)c1cccs1, calculated (gas phase, atoms numbered as in the SMILES, hydrogens last)

bond     length (Å)
N1-C2    1.460
C2-C3    1.532
C3=O4    1.218
C3-N5    1.354
N5-C6    1.437
C6-S7    1.821
C2-C8    1.499
C8:C9    1.367
C9:C10   1.421
C10:C11  1.365
C11:S12  1.711
S12:C8   1.723
N1-H13   1.012
N1-H14   1.011
C2-H15   1.093
N5-H16   1.008
C6-H17   1.085
C6-H18   1.086
S7-H19   1.339
C9-H20   1.079
C10-H21  1.079
C11-H22  1.077

angle        value (degrees)
N1-C2-C3     111.0
N1-C2-C8     109.9
C3-C2-C8     108.1
C2-C3-O4     121.2
C2-C3-N5     115.2
O4-C3-N5     123.6
C3-N5-C6     119.5
N5-C6-S7     114.4
C2-C8-C9     127.6
C2-C8-S12    121.1
C9-C8-S12    111.2
C8-C9-C10    112.7
C9-C10-C11   112.3
C10-C11-S12  111.9